Computed forces (±0.00018 hartree/bohr), one bond to hydrogen stretched or pressed. Atoms in the order of the SMILES, hydrogens last

molecule	bond	relaxed length (bohr)	length (bohr)	force on H, away from its neighbour (hartree/bohr)	energy above the relaxed shape (hartree)
C=C/C=C(\CCl)C(=O)C=C	C5–H16	2.048	1.883	0.0751	0.0057
CCC=C=CCl	C2–H11	2.065	2.478	-0.0740	0.0188